Computed electron affinities of radicals (isolated molecules, 298.15 K, ±1.8 kJ/mol)

radical	anion	electron affinity (kJ/mol)
N#CC(N)(C[S])C(=O)O	N#CC(N)(C[S-])C(=O)O	306.8
N#CC(N)(CS)C([O])=O	N#CC(N)(CS)C(=O)[O-]	436.0
[C]#CCNC(=O)O	[C-]#CCNC(=O)O	328.8
C#CC[N]C(=O)O	C#CC[N-]C(=O)O	296.6
C#CCNC([O])=O	C#CCNC(=O)[O-]	342.6